## Computed enthalpies of isomers of C9H19NSi (gas phase, 298.15 K, ±0.2 kcal/mol)

| isomer | ΔH relative to the lowest isomer listed (kcal/mol) |
| --- | --- |
| C/N=C(/C[Si](C)(C)C)C1CC1 | 2.4 |
| C/N=C(\C[Si](C)(C)C)C1CC1 | 0.0 |